# Geometry and vibrations, computed (isolated molecules, Å, at the energy minimum)

## O=C1OC[C@@H](C2CC2)[C@@H]1B(O)O, C7H11BO4

Harmonic vibrations (cm^-1): 40, 76, 87, 141, 153, 187, 229, 272, 337, 371, 392, 439, 552, 558, 583, 637, 660, 715, 781, 784, 834, 852, 872, 934, 943, 952, 989, 1039, 1054, 1069, 1078, 1091, 1120, 1131, 1136, 1158, 1183, 1202, 1227, 1232, 1247, 1269, 1322, 1342, 1396, 1404, 1446, 1452, 1478, 1522, 1527, 1802, 3003, 3041, 3055, 3139, 3142, 3144, 3158, 3232, 3252, 3667, 3845
Zero-point energy: 117.2 kcal/mol
Entropy at 298.15 K (vibrations below 60 cm^-1 counted as 60): 437.2 J/(mol K)
Rotational constants (GHz): 1.293, 0.790, 0.514

23
O=C1OC[C@@H](C2CC2)[C@@H]1B(O)O C7H11BO4
H -0.45 -2.88 1.93
H -0.25 -0.69 -1.07
H 3.18 0.63 -1.72
H 1.88 -0.47 -2.34
H -0.23 2.35 -1.10
O -2.26 -1.33 2.24
H -0.77 1.24 -2.39
H 1.68 1.36 0.14
H -2.87 -0.59 2.14
H -0.42 0.93 1.49
C -0.08 0.25 -0.54
O -3.21 0.94 1.01
C -0.73 1.40 -1.31
H 1.84 -1.70 -0.15
C 2.31 -0.73 -0.18
C -2.19 0.92 0.37
B -1.14 -1.12 1.52
C 2.33 0.01 -1.49
O -2.08 1.49 -0.83
O -0.19 -2.10 1.43
C 1.40 0.45 -0.38
C -0.89 0.25 0.76
H 3.15 -0.61 0.48

## O=C1OC[C@@H](C2CC2)[C@H]1B(O)O, C7H11BO4

Harmonic vibrations (cm^-1): 59, 70, 92, 141, 190, 201, 278, 280, 332, 379, 416, 468, 554, 562, 607, 637, 725, 730, 774, 791, 805, 839, 861, 910, 941, 964, 994, 997, 1037, 1051, 1061, 1082, 1109, 1134, 1146, 1164, 1176, 1207, 1228, 1238, 1243, 1255, 1310, 1372, 1403, 1408, 1421, 1454, 1482, 1521, 1534, 1805, 2998, 3066, 3084, 3139, 3147, 3152, 3178, 3230, 3244, 3660, 3847
Zero-point energy: 117.5 kcal/mol
Entropy at 298.15 K (vibrations below 60 cm^-1 counted as 60): 431.4 J/(mol K)
Rotational constants (GHz): 1.212, 0.882, 0.645

23
O=C1OC[C@@H](C2CC2)[C@H]1B(O)O C7H11BO4
C -0.35 -0.34 0.88
H -1.28 3.49 -0.14
C 1.00 0.32 0.71
H -0.72 -0.14 1.89
C -1.36 0.13 -0.18
O -1.45 -0.76 -2.45
O -0.59 -1.99 -0.80
H 2.21 -1.26 1.70
C -1.16 -0.88 -1.29
H -2.37 -0.06 0.19
B -1.35 1.64 -0.68
H 2.61 0.50 -0.82
H 2.99 0.37 1.68
O -1.51 1.96 -1.99
H -1.58 1.15 -2.52
H -1.15 -2.35 1.15
C 2.03 -0.21 -0.25
H 0.95 1.40 0.79
H 0.59 -2.34 0.82
H 1.82 -1.13 -0.77
C -0.35 -1.84 0.61
O -1.23 2.62 0.25
C 2.26 -0.29 1.24

## COC(=O)n1nnnc1O, C3H4N4O3

Harmonic vibrations (cm^-1): 82, 107, 143, 170, 196, 326, 327, 361, 478, 558, 662, 700, 739, 750, 789, 848, 968, 1003, 1100, 1147, 1188, 1202, 1249, 1286, 1362, 1434, 1496, 1501, 1506, 1523, 1645, 1794, 3080, 3170, 3204, 3587
Zero-point energy: 59.6 kcal/mol
Entropy at 298.15 K (vibrations below 60 cm^-1 counted as 60): 383.6 J/(mol K)
Rotational constants (GHz): 2.871, 1.081, 0.789

14
COC(=O)n1nnnc1O C3H4N4O3
O 1.63 -1.95 -1.05
C -0.35 0.00 -0.15
N 1.58 0.65 1.26
O -0.99 0.97 0.45
H -2.38 1.36 -1.04
H -2.73 1.97 0.60
C -2.36 1.14 0.02
C 1.88 -1.04 -0.13
N 2.76 0.19 1.35
N 0.96 -0.12 0.30
N 3.00 -0.86 0.51
O -0.78 -0.74 -1.00
H -2.92 0.23 0.22
H 0.71 -1.82 -1.34

## N#CCC(=S)CCO, C5H7NOS

Harmonic vibrations (cm^-1): 50, 63, 139, 182, 212, 303, 345, 350, 386, 438, 500, 608, 720, 858, 903, 946, 979, 1024, 1090, 1130, 1192, 1218, 1254, 1289, 1350, 1363, 1400, 1420, 1441, 1483, 1518, 2295, 3036, 3041, 3062, 3108, 3121, 3134, 3824
Zero-point energy: 72.6 kcal/mol
Entropy at 298.15 K (vibrations below 60 cm^-1 counted as 60): 391.6 J/(mol K)
Rotational constants (GHz): 2.156, 1.332, 0.946

15
N#CCC(=S)CCO C5H7NOS
C 0.45 0.47 -1.07
H 0.59 0.84 2.35
H -0.71 -0.97 1.75
N -2.69 -0.90 -0.44
C 0.75 0.28 1.43
H 0.30 -1.64 -0.92
H -0.91 1.19 0.40
H 0.61 2.09 0.29
C -1.62 -0.88 -0.88
H -0.25 -0.99 -2.48
S 1.53 1.09 -2.12
H 1.82 0.16 1.29
C 0.17 1.10 0.27
O 0.22 -1.03 1.52
C -0.26 -0.83 -1.40